A distorted molecule, calculated positions (bohr) and forces (hartree/bohr, ±0.00018). Atoms in the order of the SMILES, hydrogens last

## FC(F)CO[SiH2]C1CCC1

Energy above the relaxed shape: 0.1086 hartree

{"atoms": ["F", "C", "F", "C", "O", "Si", "C", "C", "C", "C", "H", "H", "H", "H", "H", "H", "H", "H", "H", "H", "H", "H"],
 "positions": [[-8.654, 2.372, -0.956], [-6.129, 1.854, -1.82], [-5.227, 4.067, -2.49], [-4.408, 0.899, 0.6], [-2.171, 0.288, -0.106], [0.217, 2.251, -0.249], [2.996, 0.437, 0.226], [3.566, -1.706, 2.678], [4.497, -3.559, 0.814], [3.2, -2.181, -1.658], [-6.064, 0.22, -3.214], [-5.487, -0.854, 1.662], [-4.684, 2.544, 2.246], [0.197, 3.748, -2.681], [0.113, 4.164, 1.863], [4.858, 1.439, -0.255], [1.401, -2.02, 3.065], [4.49, -0.856, 4.075], [4.118, -5.511, 1.187], [6.53, -3.404, 0.725], [4.458, -1.975, -3.346], [1.466, -2.841, -1.93]],
 "forces": [[0.0401, -0.0182, -0.0187], [-0.0126, -0.041, 0.0736], [0.0086, 0.0105, -0.0236], [-0.1549, 0.0235, 0.0644], [0.0745, -0.0177, -0.0207], [0.0001, 0.0397, 0.0048], [0.0768, -0.0648, -0.0162], [-0.1313, 0.0301, -0.0897], [0.0096, 0.0091, -0.0379], [0.098, 0.04, 0.0679], [-0.0083, 0.0334, 0.0039], [0.023, 0.0383, -0.0328], [0.0152, -0.0333, -0.0438], [0.0007, -0.0101, 0.0077], [-0.008, -0.0061, -0.0064], [-0.0279, -0.0072, 0.012], [0.0444, -0.0031, 0.0089], [0.0421, 0.0221, 0.0605], [-0.0085, -0.0118, -0.0009], [0.0079, 0.0014, -0.0077], [-0.0177, -0.0036, 0.0153], [-0.0718, -0.0312, -0.0204]]}